Geometry, calculated (isolated molecules, Å, at the energy minimum):

O=[N+]([O-])c1ccc([C@H]2O[C@@H]2O)cc1, C8H7NO4

Rotational constants (GHz): 2.835, 0.345, 0.320

20
O=[N+]([O-])c1ccc([C@H]2O[C@@H]2O)cc1 C8H7NO4
O -0.146 -1.135 4.290
N -0.137 -0.067 3.698
O -0.082 1.029 4.235
C -0.194 -0.102 2.231
C -0.257 -1.333 1.595
C -0.314 -1.357 0.210
C -0.296 -0.169 -0.521
C -0.315 -0.223 -2.003
O -0.585 1.009 -2.698
C 0.701 0.434 -2.817
O 1.024 -0.142 -4.019
C -0.240 1.054 0.146
C -0.190 1.095 1.532
H -0.264 -2.238 2.181
H -0.371 -2.306 -0.307
H -0.788 -1.090 -2.450
H 1.489 1.010 -2.342
H 1.370 0.535 -4.605
H -0.255 1.969 -0.428
H -0.151 2.027 2.071

COC[C@H]1C[C@H]([N+](=O)[O-])C[C@H]1N, C7H14N2O3

Rotational constants (GHz): 1.914, 0.512, 0.465

26
COC[C@H]1C[C@H]([N+](=O)[O-])C[C@H]1N C7H14N2O3
C -2.537 -2.112 -0.062
O -2.166 -1.198 -1.070
C -0.768 -1.153 -1.285
C -0.002 -0.479 -0.159
C 1.431 -0.124 -0.568
C 1.834 1.050 0.337
N 2.868 0.617 1.335
O 2.619 -0.375 2.006
O 3.887 1.284 1.424
C 0.556 1.478 1.080
C -0.591 0.865 0.284
N -0.866 1.693 -0.889
H -3.622 -2.151 -0.049
H -2.144 -3.110 -0.276
H -2.183 -1.801 0.924
H -0.629 -0.585 -2.204
H -0.380 -2.166 -1.451
H 0.036 -1.127 0.720
H 2.119 -0.961 -0.475
H 1.443 0.223 -1.600
H 2.305 1.860 -0.206
H 0.568 1.048 2.081
H 0.477 2.561 1.170
H -1.471 0.718 0.917
H -1.664 1.319 -1.388
H -1.121 2.627 -0.597

COC[C@H]1C[C@H]([N+](=O)[O-])C[C@@H]1N, C7H14N2O3

Rotational constants (GHz): 1.728, 0.512, 0.451

26
COC[C@H]1C[C@H]([N+](=O)[O-])C[C@@H]1N C7H14N2O3
C -3.061 1.894 -0.482
O -1.883 1.127 -0.576
C -1.533 0.566 0.673
C -0.228 -0.181 0.530
C -0.222 -1.246 -0.562
C 1.259 -1.480 -0.899
N 1.737 -2.760 -0.279
O 2.289 -3.573 -1.005
O 1.546 -2.908 0.920
C 2.027 -0.294 -0.290
C 0.950 0.714 0.143
N 1.307 1.633 1.209
H -2.934 2.725 0.218
H -3.904 1.282 -0.149
H -3.274 2.288 -1.472
H -1.415 1.360 1.419
H -2.328 -0.110 1.012
H 0.004 -0.648 1.493
H -0.725 -2.167 -0.274
H -0.717 -0.849 -1.448
H 1.439 -1.616 -1.959
H 2.755 0.123 -0.983
H 2.559 -0.633 0.601
H 0.642 1.314 -0.716
H 1.724 1.129 1.983
H 1.988 2.310 0.894

C[C@H]1N[C@H]2[C@](C)(CN)CC[C@@]2(NC(=O)c2ncns2)[C@@H]1C, C14H23N5OS

Rotational constants (GHz): 0.442, 0.190, 0.165

44
C[C@H]1N[C@H]2[C@](C)(CN)CC[C@@]2(NC(=O)c2ncns2)[C@@H]1C C14H23N5OS
C -2.349 3.000 -0.186
C -1.416 1.838 -0.436
N -0.093 2.081 0.153
C 0.557 0.773 0.186
C 1.601 0.538 1.312
C 1.551 1.595 2.414
C 3.014 0.472 0.721
N 3.511 1.682 0.082
C 1.192 -0.829 1.896
C -0.328 -0.852 1.766
C -0.578 -0.293 0.362
N -0.409 -1.415 -0.560
C -0.284 -1.339 -1.895
O -0.320 -0.326 -2.578
C -0.093 -2.669 -2.545
N -0.041 -3.823 -1.924
C 0.135 -4.794 -2.862
N 0.218 -4.462 -4.132
S 0.073 -2.827 -4.231
C -1.891 0.505 0.173
C -2.994 -0.193 -0.601
H -2.492 3.152 0.887
H -3.326 2.819 -0.632
H -1.944 3.917 -0.612
H -1.274 1.691 -1.509
H -0.237 2.411 1.102
H 1.023 0.615 -0.788
H 0.596 1.594 2.943
H 2.329 1.387 3.150
H 1.715 2.598 2.022
H 3.719 0.193 1.509
H 3.036 -0.332 -0.019
H 2.838 2.024 -0.594
H 3.629 2.420 0.763
H 1.630 -1.632 1.296
H 1.539 -0.960 2.921
H -0.777 -0.183 2.500
H -0.775 -1.838 1.914
H -0.379 -2.351 -0.182
H 0.206 -5.830 -2.567
H -2.264 0.736 1.178
H -3.238 -1.162 -0.167
H -3.902 0.411 -0.589
H -2.708 -0.343 -1.641

C[C@H]1N[C@H]2[C@@](C)(CN)CC[C@@]2(NC(=O)c2ncns2)[C@H]1C, C14H23N5OS

Rotational constants (GHz): 0.493, 0.174, 0.147

44
C[C@H]1N[C@H]2[C@@](C)(CN)CC[C@@]2(NC(=O)c2ncns2)[C@H]1C C14H23N5OS
C 0.542 3.395 -1.822
C 0.748 2.048 -1.164
N 0.250 2.032 0.208
C 0.406 0.650 0.627
C -0.365 0.233 1.907
C 0.520 -0.622 2.811
C -0.877 1.445 2.684
N 0.219 2.310 3.133
C -1.564 -0.592 1.378
C -1.696 -0.227 -0.097
C -0.243 -0.080 -0.567
N 0.374 -1.395 -0.708
C 0.008 -2.293 -1.634
O -0.851 -2.140 -2.490
C 0.761 -3.579 -1.548
N 1.700 -3.855 -0.674
C 2.137 -5.122 -0.916
N 1.602 -5.816 -1.897
S 0.461 -4.872 -2.613
C 0.010 0.840 -1.796
C -1.242 1.206 -2.581
H 1.111 4.161 -1.294
H -0.508 3.681 -1.804
H 0.883 3.381 -2.857
H 1.826 1.816 -1.181
H 0.744 2.657 0.832
H 1.470 0.373 0.709
H 0.873 -1.511 2.285
H 1.399 -0.072 3.151
H -0.040 -0.960 3.685
H -1.494 1.075 3.513
H -1.518 2.035 2.030
H -0.153 3.185 3.475
H 0.706 1.887 3.911
H -2.477 -0.390 1.940
H -1.351 -1.658 1.482
H -2.252 -0.953 -0.686
H -2.185 0.741 -0.193
H 1.125 -1.669 -0.094
H 2.916 -5.555 -0.308
H 0.687 0.319 -2.474
H -0.975 1.761 -3.480
H -1.921 1.827 -1.999
H -1.767 0.302 -2.884